**Computed geometry (isolated molecules, Å, at the energy minimum)**

CP(C)C=[N+]=[N-], C3H7N2P

13
CP(C)C=[N+]=[N-] C3H7N2P
N 1.758 -0.352 -0.789
H -1.068 0.298 2.110
C -0.125 0.391 1.572
H 0.500 1.111 2.096
H 1.670 1.555 -1.455
C 1.150 0.794 -0.899
C -1.350 -0.484 -0.765
N 2.197 -1.389 -0.632
H -1.558 -0.356 -1.825
H -2.299 -0.580 -0.237
H 0.371 -0.582 1.573
P -0.469 0.996 -0.128
H -0.778 -1.402 -0.620

Rotational constants (GHz): 4.343, 2.090, 1.983

C[S@](=O)C=[N+]=[N-], C2H4N2OS

10
C[S@](=O)C=[N+]=[N-] C2H4N2OS
H 0.489 0.678 1.469
C -0.077 0.820 -1.340
H 0.975 0.695 -1.584
N 0.756 -1.328 1.677
N 1.084 -2.255 2.236
O -2.055 -0.302 -0.047
H -0.245 1.721 -0.755
S -0.651 -0.596 -0.394
C 0.405 -0.280 0.980
H -0.683 0.847 -2.242

Rotational constants (GHz): 6.914, 1.830, 1.583